**Enthalpies of homolysis, computed (isolated molecules, 298.15 K, some bonds left out, from a machine-learned potential, ±0.02 eV)**

C=CC(OC=CC1CC1)P(C)C

bond: radicals formed | enthalpy of homolysis (eV)
C-C: [CH]=C + CP(C)[CH]OC=CC1CC1 | 4.097
C-O: C=C[CH]P(C)C + [O]C=CC1CC1 | 1.819
C-O: C=CC([O])P(C)C + [CH]=CC1CC1 | 3.870
C-C: [CH]=COC(C=C)P(C)C + [CH]1CC1 | 4.805
C-P: C=C[CH]OC=CC1CC1 + C[P]C | 2.387
C-P: C=CC(OC=CC1CC1)[P]C + [CH3] | 3.289
C-H: [CH]=CC(OC=CC1CC1)P(C)C + [H] | 4.840
C-H: C=[C]C(OC=CC1CC1)P(C)C + [H] | 4.721
C-H: C=C[C](OC=CC1CC1)P(C)C + [H] | 3.575
C-H: C=CC(O[C]=CC1CC1)P(C)C + [H] | 4.720
C-H: C=CC(OC=[C]C1CC1)P(C)C + [H] | 4.752
C-H: C=CC(OC=C[C]1CC1)P(C)C + [H] | 4.092
C-H: C=CC(OC=CC1[CH]C1)P(C)C + [H] | 4.712
C-H: [CH2]P(C)C(C=C)OC=CC1CC1 + [H] | 4.252

C=CC(OC=CC1CC1)[Si](C)(C)C

C-C: [CH]=C + C[Si](C)(C)[CH]OC=CC1CC1 | 4.042
C-O: C=C[CH][Si](C)(C)C + [O]C=CC1CC1 | 1.819
C-O: C=CC([O])[Si](C)(C)C + [CH]=CC1CC1 | 3.837
C-C: [CH]=COC(C=C)[Si](C)(C)C + [CH]1CC1 | 4.845
C-Si: C=C[CH]OC=CC1CC1 + C[Si](C)C | 3.117
C-Si: C=CC(OC=CC1CC1)[Si](C)C + [CH3] | 4.046
C-H: [CH]=CC(OC=CC1CC1)[Si](C)(C)C + [H] | 4.841
C-H: C=[C]C(OC=CC1CC1)[Si](C)(C)C + [H] | 4.679
C-H: C=C[C](OC=CC1CC1)[Si](C)(C)C + [H] | 3.534
C-H: C=CC(O[C]=CC1CC1)[Si](C)(C)C + [H] | 4.740
C-H: C=CC(OC=[C]C1CC1)[Si](C)(C)C + [H] | 4.705
C-H: C=CC(OC=C[C]1CC1)[Si](C)(C)C + [H] | 4.131
C-H: C=CC(OC=CC1[CH]C1)[Si](C)(C)C + [H] | 4.691
C-H: [CH2][Si](C)(C)C(C=C)OC=CC1CC1 + [H] | 4.382

C=CC(OC=CCC#N)S(C)=O

C-C: [CH]=C + CS(=O)[CH]OC=CCC#N | 4.355
C-O: C=C[CH]S(C)=O + N#CCC=C[O] | 2.136
C-C: [CH]=COC(C=C)S(C)=O + [CH2]C#N | 4.187
C-C: [CH2]C=COC(C=C)S(C)=O + [C]#N | 4.572
C-S: C=C[CH]OC=CCC#N + C[S]=O | 1.587
C-S: C=CC(OC=CCC#N)[S]=O + [CH3] | 2.468
C-H: [CH]=CC(OC=CCC#N)S(C)=O + [H] | 4.920
C-H: C=[C]C(OC=CCC#N)S(C)=O + [H] | 4.786
C-H: C=C[C](OC=CCC#N)S(C)=O + [H] | 3.684
C-H: C=CC(O[C]=CCC#N)S(C)=O + [H] | 4.830
C-H: C=CC(OC=[C]CC#N)S(C)=O + [H] | 4.944
C-H: C=CC(OC=C[CH]C#N)S(C)=O + [H] | 3.570
C-H: [CH2]S(=O)C(C=C)OC=CCC#N + [H] | 4.464

C=CC(OC=CCCO)B(O)O

C-C: [CH]=C + OCCC=CO[CH]B(O)O | 3.864
C-O: C=C[CH]B(O)O + [O]C=CCCO | 1.859
C-O: C=CC([O])B(O)O + [CH]=CCCO | 4.165
C-C: [CH]=COC(C=C)B(O)O + [CH2]CO | 4.465
C-C: [CH2]C=COC(C=C)B(O)O + [CH2]O | 3.111
C-O: [CH2]CC=COC(C=C)B(O)O + [OH] | 4.101
C-B: C=C[CH]OC=CCCO + O[B]O | 3.722
B-O: C=CC([B]O)OC=CCCO + [OH] | 6.503
C-H: [CH]=CC(OC=CCCO)B(O)O + [H] | 4.824
C-H: C=[C]C(OC=CCCO)B(O)O + [H] | 4.664
C-H: C=C[C](OC=CCCO)B(O)O + [H] | 3.399
C-H: C=CC(O[C]=CCCO)B(O)O + [H] | 4.686
C-H: C=CC(OC=[C]CCO)B(O)O + [H] | 4.793
C-H: C=CC(OC=C[CH]CO)B(O)O + [H] | 3.569
C-H: C=CC(OC=CC[CH]O)B(O)O + [H] | 4.165
O-H: C=CC(OC=CCC[O])B(O)O + [H] | 4.609
O-H: C=CC(OC=CCCO)B([O])O + [H] | 4.979

C=CC(OC=CCCO)C(C)(C)C

C-C: [CH]=C + CC(C)(C)[CH]OC=CCCO | 4.250
C-O: C=C[CH]C(C)(C)C + [O]C=CCCO | 2.113
C-O: C=CC([O])C(C)(C)C + [CH]=CCCO | 4.393
C-C: [CH]=COC(C=C)C(C)(C)C + [CH2]CO | 4.476
C-C: [CH2]C=COC(C=C)C(C)(C)C + [CH2]O | 3.103
C-O: [CH2]CC=COC(C=C)C(C)(C)C + [OH] | 4.159
C-C: C=C[CH]OC=CCCO + C[C](C)C | 3.105
C-C: C=CC(OC=CCCO)[C](C)C + [CH3] | 3.821
C-H: [CH]=CC(OC=CCCO)C(C)(C)C + [H] | 4.815
C-H: C=[C]C(OC=CCCO)C(C)(C)C + [H] | 4.687
C-H: C=C[C](OC=CCCO)C(C)(C)C + [H] | 3.640
C-H: C=CC(O[C]=CCCO)C(C)(C)C + [H] | 4.704
C-H: C=CC(OC=[C]CCO)C(C)(C)C + [H] | 4.739
C-H: C=CC(OC=C[CH]CO)C(C)(C)C + [H] | 3.674
C-H: C=CC(OC=CC[CH]O)C(C)(C)C + [H] | 4.076
O-H: C=CC(OC=CCC[O])C(C)(C)C + [H] | 4.617
C-H: [CH2]C(C)(C)C(C=C)OC=CCCO + [H] | 4.447

C=CC(OC=CCCl)c1ccc(C)cc1

C-C: [CH]=C + Cc1ccc([CH]OC=CCCl)cc1 | 3.768
C-O: C=C[CH]c1ccc(C)cc1 + [O]C=CCCl | 1.851
C-O: C=CC([O])c1ccc(C)cc1 + [CH]=CCCl | 4.442
C-C: [CH]=COC(C=C)c1ccc(C)cc1 + [CH2]Cl | 4.360
C-Cl: [CH2]C=COC(C=C)c1ccc(C)cc1 + [Cl] | 2.985
C-C: C=C[CH]OC=CCCl + Cc1cc[c]cc1 | 3.770
C-C: C=CC(OC=CCCl)c1cc[c]cc1 + [CH3] | 4.489
C-H: [CH]=CC(OC=CCCl)c1ccc(C)cc1 + [H] | 4.835
C-H: C=[C]C(OC=CCCl)c1ccc(C)cc1 + [H] | 4.747
C-H: C=C[C](OC=CCCl)c1ccc(C)cc1 + [H] | 3.440
C-H: C=CC(O[C]=CCCl)c1ccc(C)cc1 + [H] | 4.694
C-H: C=CC(OC=[C]CCl)c1ccc(C)cc1 + [H] | 4.807
C-H: C=CC(OC=C[CH]Cl)c1ccc(C)cc1 + [H] | 3.652
C-H: C=CC(OC=CCCl)c1[c]cc(C)cc1 + [H] | 4.886
C-H: C=CC(OC=CCCl)c1c[c]c(C)cc1 + [H] | 4.883
C-H: [CH2]c1ccc(C(C=C)OC=CCCl)cc1 + [H] | 3.883

C=CC(OC=CCF)c1ccc(OC)cc1

C-C: [CH]=C + COc1ccc([CH]OC=CCF)cc1 | 3.786
C-O: C=C[CH]c1ccc(OC)cc1 + [O]C=CCF | 1.859
C-O: C=CC([O])c1ccc(OC)cc1 + [CH]=CCF | 4.428
C-C: [CH]=COC(C=C)c1ccc(OC)cc1 + [CH2]F | 4.509
C-F: [CH2]C=COC(C=C)c1ccc(OC)cc1 + [F] | 4.194
C-C: C=C[CH]OC=CCF + COc1cc[c]cc1 | 3.794
C-O: C=CC(OC=CCF)c1cc[c]cc1 + C[O] | 4.423
C-O: C=CC(OC=CCF)c1ccc([O])cc1 + [CH3] | 2.804
C-H: [CH]=CC(OC=CCF)c1ccc(OC)cc1 + [H] | 4.853
C-H: C=[C]C(OC=CCF)c1ccc(OC)cc1 + [H] | 4.784
C-H: C=C[C](OC=CCF)c1ccc(OC)cc1 + [H] | 3.468
C-H: C=CC(O[C]=CCF)c1ccc(OC)cc1 + [H] | 4.735
C-H: C=CC(OC=[C]CF)c1ccc(OC)cc1 + [H] | 4.819
C-H: C=CC(OC=C[CH]F)c1ccc(OC)cc1 + [H] | 3.702
C-H: C=CC(OC=CCF)c1[c]cc(OC)cc1 + [H] | 4.890
C-H: C=CC(OC=CCF)c1c[c]c(OC)cc1 + [H] | 4.883
C-H: [CH2]Oc1ccc(C(C=C)OC=CCF)cc1 + [H] | 4.244

C=CC(OC=CCOC)c1ccc(Cl)cc1

C-C: [CH]=C + COCC=CO[CH]c1ccc(Cl)cc1 | 3.759
C-O: C=C[CH]c1ccc(Cl)cc1 + COCC=C[O] | 1.851
C-O: C=CC([O])c1ccc(Cl)cc1 + [CH]=CCOC | 4.439
C-C: [CH]=COC(C=C)c1ccc(Cl)cc1 + [CH2]OC | 4.305
C-O: [CH2]C=COC(C=C)c1ccc(Cl)cc1 + C[O] | 3.042
C-O: C=CC(OC=CC[O])c1ccc(Cl)cc1 + [CH3] | 3.674
C-C: C=C[CH]OC=CCOC + Clc1cc[c]cc1 | 3.772
C-Cl: C=CC(OC=CCOC)c1cc[c]cc1 + [Cl] | 4.210
C-H: [CH]=CC(OC=CCOC)c1ccc(Cl)cc1 + [H] | 4.832
C-H: C=[C]C(OC=CCOC)c1ccc(Cl)cc1 + [H] | 4.793
C-H: C=C[C](OC=CCOC)c1ccc(Cl)cc1 + [H] | 3.490
C-H: C=CC(O[C]=CCOC)c1ccc(Cl)cc1 + [H] | 4.741
C-H: C=CC(OC=[C]COC)c1ccc(Cl)cc1 + [H] | 4.768
C-H: C=CC(OC=C[CH]OC)c1ccc(Cl)cc1 + [H] | 3.573
C-H: [CH2]OCC=COC(C=C)c1ccc(Cl)cc1 + [H] | 4.194
C-H: C=CC(OC=CCOC)c1[c]cc(Cl)cc1 + [H] | 4.900
C-H: C=CC(OC=CCOC)c1c[c]c(Cl)cc1 + [H] | 4.965